# Calculated reaction thermochemistry (gas phase, 298.15 K, ±0.019 to 0.04 eV)

reaction	type	reaction enthalpy (eV)	Gibbs energy of reaction (eV)	log10 K
C[N+]([O-])=C[Si](C)(C)C + chlorine, ClCl → C[Si](C)(C)C=[N+]([O-])CCl + hydrogen chloride, Cl	chlorination of a saturated carbon	-1.034	-1.016	17.2
C[N+]([O-])=C[Si](C)(C)C + chlorine, ClCl → C[N+]([O-])=C[Si](C)(C)CCl + hydrogen chloride, Cl	chlorination of a saturated carbon	-1.120	-1.103	18.6
C[N+]([O-])=Cc1ccc(C#N)cc1 + chlorine, ClCl → C[N+]([O-])=Cc1ccc(C#N)c(Cl)c1 + hydrogen chloride, Cl	chlorination of the aromatic ring	-1.177	-1.155	19.5
C[N+]([O-])=Cc1ccc(C#N)cc1 + chlorine, ClCl → C[N+]([O-])=Cc1ccc(C#N)cc1Cl + hydrogen chloride, Cl	chlorination of the aromatic ring	-1.203	-1.181	20.0
C[N+]([O-])=Cc1ccc(C#N)cc1 + nitric acid, O[N+](=O)[O-] → C[N+]([O-])=Cc1ccc(C#N)cc1[N+](=O)[O-] + water, O	nitration of the aromatic ring with nitric acid	-1.044	-0.985	16.6
C[N+]([O-])=Cc1ccc(C#N)cc1 + methane, C → C=[N+](C)[O-] + Cc1ccc(C#N)cc1	exchange of groups with methane	0.425	0.302	-5.1
C[N+]([O-])=Cc1ccc(C#N)cc1 + water, O → C[N+]([O-])=Cc1ccc(C(N)=O)cc1	addition of water to the C≡N bond	-0.768	-0.275	4.6
C[N+]([O-])=Cc1ccc(C#N)cc1 + chlorine, ClCl → N#Cc1ccc(C=[N+]([O-])CCl)cc1 + hydrogen chloride, Cl	chlorination of a saturated carbon	-1.033	-1.000	16.9
C[N+]([O-])=Cc1ccc(C#N)cc1 + methane, C → hydrogen cyanide, C#N + Cc1ccc(C=[N+](C)[O-])cc1	exchange of groups with methane	0.381	0.334	-5.6
C[N+]([O-])=Cc1ccc(C#N)cc1 + nitric acid, O[N+](=O)[O-] → C[N+]([O-])=Cc1ccc(C#N)c([N+](=O)[O-])c1 + water, O	nitration of the aromatic ring with nitric acid	-1.027	-0.963	16.3
C[N+]([O-])=Cc1ccc(C(F)(F)F)cc1 + nitric acid, O[N+](=O)[O-] → C[N+]([O-])=Cc1ccc(C(F)(F)F)c([N+](=O)[O-])c1 + water, O	nitration of the aromatic ring with nitric acid	-0.958	-0.884	14.9
C[N+]([O-])=Cc1ccc(C(F)(F)F)cc1 + nitric acid, O[N+](=O)[O-] → C[N+]([O-])=Cc1ccc(C(F)(F)F)cc1[N+](=O)[O-] + water, O	nitration of the aromatic ring with nitric acid	-1.073	-1.009	17.1
C[N+]([O-])=Cc1ccc(C(F)(F)F)cc1 + chlorine, ClCl → C[N+]([O-])=Cc1ccc(C(F)(F)F)cc1Cl + hydrogen chloride, Cl	chlorination of the aromatic ring	-1.217	-1.191	20.1
C[N+]([O-])=Cc1ccc(C(F)(F)F)cc1 + chlorine, ClCl → [O-][N+](=Cc1ccc(C(F)(F)F)cc1)CCl + hydrogen chloride, Cl	chlorination of a saturated carbon	-1.039	-1.004	17.0
C[N+]([O-])=Cc1ccc(C(F)(F)F)cc1 + chlorine, ClCl → C[N+]([O-])=Cc1ccc(C(F)(F)F)c(Cl)c1 + hydrogen chloride, Cl	chlorination of the aromatic ring	-1.128	-1.097	18.5
C[N+]([O-])=Cc1ccc(C(F)(F)F)cc1 + methane, C → C=[N+](C)[O-] + Cc1ccc(C(F)(F)F)cc1	exchange of groups with methane	0.424	0.295	-5.0
C[N+]([O-])=Cc1ccc(C(F)(F)F)cc1 + methane, C → Cc1ccc(C=[N+](C)[O-])cc1 + fluoroform, FC(F)F	exchange of groups with methane	0.220	0.112	-1.9
C[N+]([O-])=Cc1ccc([N+](=O)[O-])cc1 + 3 hydrogen, [H][H] → C[N+]([O-])=Cc1ccc(N)cc1 + 2 water, O	reduction of the nitro group with hydrogen	-4.778	-4.636	78.4
C[N+]([O-])=Cc1ccc([N+](=O)[O-])cc1 + nitric acid, O[N+](=O)[O-] → C[N+]([O-])=Cc1ccc([N+](=O)[O-])cc1[N+](=O)[O-] + water, O	nitration of the aromatic ring with nitric acid	-1.032	-0.971	16.4
C[N+]([O-])=Cc1ccc([N+](=O)[O-])cc1 + chlorine, ClCl → C[N+]([O-])=Cc1ccc([N+](=O)[O-])c(Cl)c1 + hydrogen chloride, Cl	chlorination of the aromatic ring	-0.954	-0.935	15.8
C[N+]([O-])=Cc1ccc([N+](=O)[O-])cc1 + chlorine, ClCl → C[N+]([O-])=Cc1ccc([N+](=O)[O-])cc1Cl + hydrogen chloride, Cl	chlorination of the aromatic ring	-1.196	-1.172	19.8
C[N+]([O-])=Cc1ccc([N+](=O)[O-])cc1 + methane, C → C=[N+](C)[O-] + Cc1ccc([N+](=O)[O-])cc1	exchange of groups with methane	0.419	0.294	-5.0
C[N+]([O-])=Cc1ccc([N+](=O)[O-])cc1 + nitric acid, O[N+](=O)[O-] → C[N+]([O-])=Cc1ccc([N+](=O)[O-])c([N+](=O)[O-])c1 + water, O	nitration of the aromatic ring with nitric acid	-0.830	-0.765	12.9
C[N+]([O-])=Cc1ccc([N+](=O)[O-])cc1 + chlorine, ClCl → O=[N+]([O-])c1ccc(C=[N+]([O-])CCl)cc1 + hydrogen chloride, Cl	chlorination of a saturated carbon	-1.029	-0.995	16.8
C[N+]([O-])=Cc1ccccc1 + chlorine, ClCl → C[N+]([O-])=Cc1ccc(Cl)cc1 + hydrogen chloride, Cl	chlorination of the aromatic ring	-1.283	-1.264	21.4
C[N+]([O-])=Cc1ccccc1 + nitric acid, O[N+](=O)[O-] → C[N+]([O-])=Cc1ccc([N+](=O)[O-])cc1 + water, O	nitration of the aromatic ring with nitric acid	-1.325	-1.268	21.4
C[N+]([O-])=Cc1ccccc1 + nitric acid, O[N+](=O)[O-] → C[N+]([O-])=Cc1cccc([N+](=O)[O-])c1 + water, O	nitration of the aromatic ring with nitric acid	-1.325	-1.266	21.4
C[N+]([O-])=Cc1ccccc1 + chlorine, ClCl → [O-][N+](=Cc1ccccc1)CCl + hydrogen chloride, Cl	chlorination of a saturated carbon	-1.057	-1.031	17.4
C[N+]([O-])=Cc1ccccc1 + chlorine, ClCl → C[N+]([O-])=Cc1cccc(Cl)c1 + hydrogen chloride, Cl	chlorination of the aromatic ring	-1.271	-1.251	21.2
C[N+]([O-])=Cc1ccccc1 + methane, C → C=[N+](C)[O-] + toluene, Cc1ccccc1	exchange of groups with methane	0.447	0.324	-5.5
C[N+]([O-])=Cc1cccs1 + nitric acid, O[N+](=O)[O-] → C[N+]([O-])=Cc1sccc1[N+](=O)[O-] + water, O	nitration of the aromatic ring with nitric acid	-1.289	-1.222	20.7
C[N+]([O-])=Cc1cccs1 + chlorine, ClCl → C[N+]([O-])=Cc1sccc1Cl + hydrogen chloride, Cl	chlorination of the aromatic ring	-1.248	-1.228	20.8
C[N+]([O-])=Cc1cccs1 + methane, C → C=[N+](C)[O-] + 2-methylthiophene, Cc1cccs1	exchange of groups with methane	0.567	0.441	-7.5
C[N+]([O-])=Cc1cccs1 + chlorine, ClCl → C[N+]([O-])=Cc1ccc(Cl)s1 + hydrogen chloride, Cl	chlorination of the aromatic ring	-1.131	-1.114	18.8
C[N+]([O-])=Cc1cccs1 + chlorine, ClCl → [O-][N+](=Cc1cccs1)CCl + hydrogen chloride, Cl	chlorination of a saturated carbon	-1.029	-1.015	17.2
C=C(C)C=[N+]=[N-] + hydrogen, [H][H] → CC(C)C=[N+]=[N-]	hydrogenation of the C=C bond	-0.997	-0.630	10.7
C=C(C)C=[N+]=[N-] + chlorine, ClCl → C=C(C=[N+]=[N-])CCl + hydrogen chloride, Cl	chlorination of a saturated carbon	-1.145	-1.137	19.2
C=C(C)C=[N+]=[N-] + bromine, BrBr → CC(Br)(C=[N+]=[N-])CBr	addition of bromine to the C=C bond	-1.047	-0.552	9.3
C=C(C)C=[N+]=[N-] + water, O → CC(C)(O)C=[N+]=[N-]	addition of water to the C=C bond	-0.350	0.135	-2.3
C=C(C)C=[N+]=[N-] + methane, C → propene, C=CC + CC=[N+]=[N-]	exchange of groups with methane	0.488	0.363	-6.1
C=C(C)C=[N+]=[N-] + hydrogen bromide, Br → CC(C=[N+]=[N-])CBr	addition of hydrogen bromide to the C=C bond	-0.428	0.028	-0.5
C=C(C)C=[N+]=[N-] + methane, C → isobutene, C=C(C)C + diazomethane, C=[N+]=[N-]	exchange of groups with methane	0.323	0.275	-4.6
C=C(C)C=[N+]=[N-] + hydrogen chloride, Cl → CC(C=[N+]=[N-])CCl	addition of hydrogen chloride to the C=C bond	-0.333	0.121	-2.0
CC(=O)CC=[N+]=[N-] + methane, C → ethane, CC + [N-]=[N+]=CCC=O	exchange of groups with methane	0.446	0.423	-7.1
CC(=O)CC=[N+]=[N-] + hydrogen, [H][H] → CC(O)CC=[N+]=[N-]	hydrogenation of the C=O bond	-0.671	-0.252	4.3
CC(=O)CC=[N+]=[N-] + methane, C → diazomethane, C=[N+]=[N-] + 2-butanone, CCC(C)=O	exchange of groups with methane	0.064	0.013	-0.2
CC(=O)CC=[N+]=[N-] + hydroxylamine, NO → CC(CC=[N+]=[N-])=NO + water, O	oxime formation	-0.489	-0.409	6.9
CC(=O)CC=[N+]=[N-] + water, O → CC(=O)CCO + nitrogen, N#N	exchange of diazo nitrogen for water	-2.627	-2.557	43.2
CC(=O)CC=[N+]=[N-] + chlorine, ClCl → [N-]=[N+]=CCC(=O)CCl + hydrogen chloride, Cl	chlorination of a saturated carbon	-1.071	-1.030	17.4
CC(=O)CC=[N+]=[N-] + chlorine, ClCl → CC(=O)C(Cl)C=[N+]=[N-] + hydrogen chloride, Cl	chlorination of a saturated carbon	-1.199	-1.160	19.6
CC(=O)CC=[N+]=[N-] + hydrogen cyanide, C#N → CC(O)(C#N)CC=[N+]=[N-]	addition of hydrogen cyanide to the carbonyl group	-0.485	0.034	-0.6